Relaxed molecules: calculated positions (nm); atoms in the order of the SMILES, hydrogens last

OC[C@H]1C=CCC[C@@H]1c1ccco1

Bonds of each atom but hydrogen, with their lengths:
O1: C2 0.1419, H14 0.0961
C2: O1 0.1419, C3 0.1527, H15 0.1088, H16 0.1096
C3: C2 0.1527, C4 0.1504, C8 0.1537, H17 0.1095
C4: C3 0.1504, C5 0.1335, H18 0.1086
C5: C4 0.1335, C6 0.1501, H19 0.1083
C6: C5 0.1501, C7 0.1522, H20 0.1091, H21 0.1095
C7: C6 0.1522, C8 0.1531, H22 0.1093, H23 0.1091
C8: C3 0.1537, C7 0.1531, C9 0.1486, H24 0.1092
C9: C8 0.1486, C10 0.1358, O13 0.1366
C10: C9 0.1358, C11 0.1434, H25 0.1075
C11: C10 0.1434, C12 0.1354, H26 0.1076
C12: C11 0.1354, O13 0.1363, H27 0.1072
O13: C9 0.1366, C12 0.1363

27
OC[C@H]1C=CCC[C@@H]1c1ccco1
O -0.0865 0.2593 0.0785
C -0.1039 0.1342 0.1431
C -0.1084 0.0174 0.0448
C -0.2265 0.0331 -0.0470
C -0.2217 0.0170 -0.1794
C -0.0978 -0.0272 -0.2516
C 0.0045 -0.0858 -0.1553
C 0.0230 0.0057 -0.0340
C 0.1346 -0.0394 0.0531
C 0.2513 0.0178 0.0924
C 0.3170 -0.0774 0.1771
C 0.2351 -0.1850 0.1830
O 0.1232 -0.1639 0.1081
H -0.1556 0.2678 0.0123
H -0.0191 0.1234 0.2104
H -0.1955 0.1343 0.2032
H -0.1216 -0.0736 0.1043
H -0.3206 0.0609 -0.0005
H -0.3111 0.0339 -0.2381
H -0.1245 -0.1008 -0.3276
H -0.0545 0.0576 -0.3056
H -0.0294 -0.1838 -0.1207
H 0.1003 -0.1005 -0.2054
H 0.0494 0.1056 -0.0694
H 0.2854 0.1159 0.0646
H 0.4119 -0.0668 0.2267
H 0.2409 -0.2797 0.2330

C#CCc1cccnc1NC(C)=O

Bonds of each atom but hydrogen, with their lengths:
C1: C2 0.1205, H14 0.1061
C2: C1 0.1205, C3 0.1461
C3: C2 0.1461, C4 0.1510, H15 0.1091, H16 0.1089
C4: C3 0.1510, C5 0.1389, C9 0.1400
C5: C4 0.1389, C6 0.1388, H17 0.1082
C6: C5 0.1388, C7 0.1386, H18 0.1079
C7: C6 0.1386, N8 0.1333, H19 0.1081
N8: C7 0.1333, C9 0.1330
C9: C4 0.1400, N8 0.1330, N10 0.1413
N10: C9 0.1413, C11 0.1378, H20 0.1007
C11: N10 0.1378, C12 0.1508, O13 0.1213
C12: C11 0.1508, H21 0.1087, H22 0.1089, H23 0.1087
O13: C11 0.1213

23
C#CCc1cccnc1NC(C)=O
C -0.1692 -0.3188 0.1949
C -0.1093 -0.2193 0.1627
C -0.0358 -0.0992 0.1238
C -0.0253 -0.0808 -0.0257
C -0.0402 -0.1870 -0.1140
C -0.0380 -0.1648 -0.2510
C -0.0237 -0.0345 -0.2961
N -0.0068 0.0691 -0.2139
C -0.0050 0.0453 -0.0831
N 0.0116 0.1615 -0.0044
C 0.1131 0.1781 0.0873
C 0.1298 0.3195 0.1369
O 0.1837 0.0870 0.1251
H -0.2222 -0.4059 0.2243
H -0.0850 -0.0117 0.1666
H 0.0641 -0.1013 0.1672
H -0.0567 -0.2863 -0.0744
H -0.0499 -0.2461 -0.3210
H -0.0256 -0.0115 -0.4017
H -0.0184 0.2450 -0.0521
H 0.0411 0.3804 0.1211
H 0.2138 0.3648 0.0844
H 0.1540 0.3165 0.2428